Electron affinities of radicals, calculated (isolated molecules, 298.15 K, ±2 kJ/mol):

radical                   anion                      electron affinity (kJ/mol)
C=C[C](N)C(=O)OCC(C)=O    C=C[C-](N)C(=O)OCC(C)=O    162
C=CC([NH])C(=O)OCC(C)=O   C=CC([NH-])C(=O)OCC(C)=O   168
C=CC(N)C(=O)O[CH]C(C)=O   C=CC(N)C(=O)O[CH-]C(C)=O   197
[CH2]C(=O)COC(=O)C(N)C=C  C=CC(N)C(=O)OCC([CH2-])=O  219
COC(=O)[C](O)C(=O)CCCl    COC(=O)[C-](O)C(=O)CCCl    244
COC(=O)C([O])C(=O)CCCl    COC(=O)C([O-])C(=O)CCCl    291
CC1[N]CCC1C=NO            CC1[N-]CCC1C=NO            99
CC1NCCC1C=N[O]            CC1NCCC1C=N[O-]            160